Conformers, computed (gas phase, atoms numbered as in the SMILES, hydrogens last, machine-learned potential, ±0.004 eV)

**NC/C=C\n1ncc(/C(=N/O)NO)n1**

conformer,shape,energy above the lowest (eV)
1,H15-N1-C2-C3 65°; N1-C2-C3-C4 -80°; C3-C4-N5-N6 14°; C7-C8-C9-N10 -17°; C9-N10-O11-H22 -178°,0.000
2,H15-N1-C2-C3 -69°; N1-C2-C3-C4 163°; C3-C4-N5-N6 -164°; C7-C8-C9-N10 -12°; C9-N10-O11-H22 -178°; hydrogen bond O13-H···N14 2.28 Å,0.018
3,H15-N1-C2-C3 70°; N1-C2-C3-C4 -157°; C3-C4-N5-N6 -17°; C7-C8-C9-N10 -18°; C9-N10-O11-H22 -178°,0.018
4,H15-N1-C2-C3 -70°; N1-C2-C3-C4 161°; C3-C4-N5-N6 12°; C7-C8-C9-N10 -18°; C9-N10-O11-H22 -178°,0.019
5,H15-N1-C2-C3 64°; N1-C2-C3-C4 -88°; C3-C4-N5-N6 -174°; C7-C8-C9-N10 11°; C9-N10-O11-H22 178°,0.029

**NC/C=C\n1ncc(/C(=N\O)NO)n1**

conformer,shape,energy above the lowest (eV)
1,H15-N1-C2-C3 64°; N1-C2-C3-C4 -82°; C3-C4-N5-N6 16°; C7-C8-C9-N10 8°; C9-N10-O11-H22 179°,0.000
2,H15-N1-C2-C3 174°; N1-C2-C3-C4 161°; C3-C4-N5-N6 -170°; C7-C8-C9-N10 7°; C9-N10-O11-H22 179°,0.015
3,H15-N1-C2-C3 59°; N1-C2-C3-C4 -80°; C3-C4-N5-N6 -166°; C7-C8-C9-N10 10°; C9-N10-O11-H22 -178°; hydrogen bond O13-H···N10 1.95 Å,0.018
4,H15-N1-C2-C3 -70°; N1-C2-C3-C4 164°; C3-C4-N5-N6 12°; C7-C8-C9-N10 8°; C9-N10-O11-H22 179°,0.019
5,H15-N1-C2-C3 70°; N1-C2-C3-C4 -158°; C3-C4-N5-N6 -17°; C7-C8-C9-N10 -7°; C9-N10-O11-H22 -179°,0.019